Calculated positions (Å), relaxed molecules. Atoms in the order of the SMILES, hydrogens last

C1: at (-1.536, -0.946, -1.765)
C2: at (-0.839, 0.012, -1.536)
C3: at (-0.004, 1.150, -1.186)
Si4: at (0.332, 1.221, 0.662)
O5: at (1.208, -0.051, 1.180)
C6: at (0.687, -1.361, 1.346)
H7: at (-2.149, -1.782, -1.989)
H8: at (-0.492, 2.081, -1.484)
H9: at (0.948, 1.102, -1.719)
H10: at (-0.969, 1.268, 1.359)
H11: at (1.136, 2.420, 0.945)
H12: at (-0.307, -1.335, 1.796)
H13: at (0.625, -1.874, 0.388)
H14: at (1.360, -1.906, 2.003)

Bonds of each atom but hydrogen, with their lengths:
C1: C2 1.207, H7 1.061
C2: C1 1.207, C3 1.454
C3: C2 1.454, Si4 1.880, H8 1.093, H9 1.092
Si4: C3 1.880, O5 1.629, H10 1.477, H11 1.471
O5: Si4 1.629, C6 1.420
C6: O5 1.420, H12 1.091, H13 1.088, H14 1.087

Triple bond: C1#C2

SMILES: C#CC[SiH2]OC

---

C1: at (-0.241, 2.060, -0.232)
C2: at (0.981, 1.297, 0.176)
O3: at (2.059, 1.773, 0.419)
N4: at (0.831, -0.092, 0.285)
N5: at (-0.291, -0.688, -0.060)
F6: at (-0.191, -1.115, -1.528)
C7: at (-0.524, -1.936, 0.649)
O8: at (-0.177, -2.058, 1.780)
O9: at (-1.223, -2.815, -0.042)
H10: at (0.003, 3.116, -0.212)
H11: at (-1.067, 1.845, 0.443)
H12: at (-0.549, 1.763, -1.233)
H13: at (1.654, -0.635, 0.517)
H14: at (-1.264, -2.516, -0.962)

Bonds of each atom but hydrogen, with their lengths:
C1: C2 1.497, H10 1.084, H11 1.088, H12 1.089
C2: C1 1.497, O3 1.203, N4 1.401
O3: C2 1.203
N4: C2 1.401, N5 1.316, H13 1.013
N5: N4 1.316, F6 1.532, C7 1.454
F6: N5 1.532
C7: N5 1.454, O8 1.189, O9 1.319
O8: C7 1.189
O9: C7 1.319, H14 0.968

Double bonds: C2=O3, C7=O8

SMILES: CC(=O)NN(F)C(=O)O

---

C1: at (-1.594, -3.409, -2.242)
O2: at (-0.379, -3.172, -1.557)
C3: at (-0.130, -1.894, -1.175)
C4: at (-0.983, -0.821, -1.407)
C5: at (-0.614, 0.452, -0.972)
C6: at (0.584, 0.666, -0.309)
C7: at (0.949, 2.032, 0.213)
O8: at (2.275, 2.366, -0.090)
C9: at (0.732, 2.117, 1.718)
O10: at (1.606, 2.558, 2.436)
C11: at (-0.577, 1.659, 2.306)
O12: at (-0.670, 1.986, 3.663)
C13: at (1.435, -0.421, -0.086)
C14: at (1.085, -1.686, -0.513)
H15: at (-1.636, -2.846, -3.176)
H16: at (-2.453, -3.151, -1.622)
H17: at (-1.611, -4.472, -2.460)
H18: at (-1.919, -0.952, -1.928)
H19: at (-1.277, 1.286, -1.166)
H20: at (0.258, 2.763, -0.230)
H21: at (2.656, 2.723, 0.724)
H22: at (-1.398, 2.116, 1.746)
H23: at (-0.649, 0.577, 2.150)
H24: at (0.199, 2.319, 3.919)
H25: at (2.381, -0.260, 0.413)
H26: at (1.735, -2.534, -0.351)

Bonds of each atom but hydrogen, with their lengths:
C1: O2 1.415, H15 1.091, H16 1.090, H17 1.085
O2: C1 1.415, C3 1.357
C3: O2 1.357, C4 1.390, C14 1.399
C4: C3 1.390, C5 1.395, H18 1.079
C5: C4 1.395, C6 1.386, H19 1.083
C6: C5 1.386, C7 1.507, C13 1.398
C7: C6 1.507, O8 1.401, C9 1.523, H20 1.099
O8: C7 1.401, H21 0.967
C9: C7 1.523, O10 1.214, C11 1.506
O10: C9 1.214
C11: C9 1.506, O12 1.399, H22 1.094, H23 1.096
O12: C11 1.399, H24 0.965
C13: C6 1.398, C14 1.380, H25 1.082
C14: C3 1.399, C13 1.380, H26 1.081

Double bond: C9=O10
Aromatic bonds: C3:C4, C3:C14, C4:C5, C5:C6, C6:C13, C13:C14

SMILES: COc1ccc([C@H](O)C(=O)CO)cc1

---

C1: at (0.841, 0.119, -2.286)
C2: at (0.884, 0.870, -1.184)
C3: at (0.645, 2.349, -1.188)
C4: at (1.174, 0.248, 0.153)
N5: at (0.016, 0.328, 1.041)
C6: at (0.037, 1.129, 2.148)
O7: at (0.943, 1.874, 2.444)
C8: at (-1.072, -0.536, 0.799)
O9: at (-0.717, -1.870, 1.249)
C10: at (-1.233, -2.867, 0.523)
F11: at (-0.912, -4.012, 1.091)
F12: at (-0.766, -2.877, -0.733)
F13: at (-2.567, -2.795, 0.430)
H14: at (0.642, 0.555, -3.256)
H15: at (1.016, -0.948, -2.244)
H16: at (0.431, 2.711, -2.191)
H17: at (-0.192, 2.608, -0.538)
H18: at (1.516, 2.877, -0.798)
H19: at (1.981, 0.774, 0.660)
H20: at (1.452, -0.800, 0.039)
H21: at (-0.883, 1.039, 2.745)
H22: at (-1.943, -0.210, 1.363)
H23: at (-1.297, -0.571, -0.266)

Bonds of each atom but hydrogen, with their lengths:
C1: C2 1.334, H14 1.082, H15 1.082
C2: C1 1.334, C3 1.498, C4 1.503
C3: C2 1.498, H16 1.088, H17 1.091, H18 1.091
C4: C2 1.503, N5 1.461, H19 1.089, H20 1.090
N5: C4 1.461, C6 1.367, C8 1.410
C6: N5 1.367, O7 1.210, H21 1.100
O7: C6 1.210
C8: N5 1.410, O9 1.452, H22 1.088, H23 1.089
O9: C8 1.452, C10 1.337
C10: O9 1.337, F11 1.318, F12 1.340, F13 1.339
F11: C10 1.318
F12: C10 1.340
F13: C10 1.339

Double bonds: C1=C2, C6=O7

SMILES: C=C(C)CN(C=O)COC(F)(F)F

---

C1: at (0.174, 1.778, 0.138)
P2: at (1.238, 0.313, 0.444)
C3: at (1.744, 0.687, 2.158)
N4: at (0.015, -0.855, 0.817)
C5: at (-0.717, -1.378, -0.093)
C6: at (-0.637, -1.116, -1.529)
C7: at (-1.528, -1.510, -2.442)
Br8: at (-3.122, -2.425, -2.043)
H9: at (0.800, 2.671, 0.119)
H10: at (-0.325, 1.689, -0.825)
H11: at (-0.577, 1.883, 0.923)
H12: at (2.426, 1.537, 2.150)
H13: at (2.270, -0.172, 2.570)
H14: at (0.880, 0.911, 2.782)
H15: at (-1.463, -2.106, 0.220)
H16: at (0.236, -0.584, -1.892)
H17: at (-1.410, -1.323, -3.497)

Bonds of each atom but hydrogen, with their lengths:
C1: P2 1.836, H9 1.091, H10 1.088, H11 1.091
P2: C1 1.836, C3 1.826, N4 1.732
C3: P2 1.826, H12 1.090, H13 1.088, H14 1.089
N4: P2 1.732, C5 1.280
C5: N4 1.280, C6 1.462, H15 1.088
C6: C5 1.462, C7 1.335, H16 1.085
C7: C6 1.335, Br8 1.881, H17 1.078
Br8: C7 1.881

Double bonds: N4=C5, C6=C7

SMILES: CP(C)/N=C\C=C/Br

---

O1: at (-3.274, 0.320, -1.903)
O2: at (-3.498, 0.692, -0.529)
C3: at (-2.301, 0.805, 0.143)
C4: at (-2.437, 1.147, 1.485)
C5: at (-1.293, 1.298, 2.253)
C6: at (-0.033, 1.115, 1.690)
C7: at (0.092, 0.774, 0.347)
C8: at (1.451, 0.532, -0.254)
C9: at (1.927, -0.884, -0.030)
C10: at (2.907, -1.491, -0.991)
C11: at (1.476, -1.966, -0.967)
C12: at (-1.055, 0.618, -0.435)
H13: at (-3.652, -0.567, -1.895)
H14: at (-3.423, 1.293, 1.902)
H15: at (-1.386, 1.568, 3.295)
H16: at (0.855, 1.242, 2.296)
H17: at (2.170, 1.231, 0.177)
H18: at (1.419, 0.726, -1.329)
H19: at (2.031, -1.169, 1.008)
H20: at (3.217, -0.884, -1.829)
H21: at (3.667, -2.152, -0.602)
H22: at (1.275, -2.944, -0.560)
H23: at (0.839, -1.676, -1.790)
H24: at (-0.976, 0.369, -1.480)

Bonds of each atom but hydrogen, with their lengths:
O1: O2 1.441, H13 0.964
O2: O1 1.441, C3 1.377
C3: O2 1.377, C4 1.392, C12 1.386
C4: C3 1.392, C5 1.386, H14 1.080
C5: C4 1.386, C6 1.392, H15 1.080
C6: C5 1.392, C7 1.391, H16 1.083
C7: C6 1.391, C8 1.506, C12 1.397
C8: C7 1.506, C9 1.511, H17 1.091, H18 1.093
C9: C8 1.511, C10 1.501, C11 1.501, H19 1.081
C10: C9 1.501, C11 1.508, H20 1.080, H21 1.080
C11: C9 1.501, C10 1.508, H22 1.078, H23 1.080
C12: C3 1.386, C7 1.397, H24 1.077

Aromatic bonds: C3:C4, C3:C12, C4:C5, C5:C6, C6:C7, C7:C12

SMILES: OOc1cccc(CC2CC2)c1